## Electron affinities of radicals (computed, gas phase, 298.15 K, ±1.8 kJ/mol)

{"radical": "C#CCCC[O]", "anion": "C#CCCC[O-]", "electron_affinity_kj_per_mol": 198}
{"radical": "[C]#CCCCO", "anion": "[C-]#CCCCO", "electron_affinity_kj_per_mol": 316}